Geometry, calculated (gas phase, Å, at the energy minimum):

**CC(=O)OCC[C@@H](Br)c1ccc(C)cc1, C12H15BrO2**

Rotational constants (GHz): 0.550, 0.360, 0.249

30
CC(=O)OCC[C@@H](Br)c1ccc(C)cc1
C 1.41 -1.95 -0.90
C 0.20 -2.28 -0.09
O 0.19 -2.77 1.01
O -0.92 -1.94 -0.76
C -2.15 -2.13 -0.05
C -2.40 -1.09 1.03
C -2.30 0.33 0.51
Br -3.22 1.52 1.80
C -0.92 0.85 0.27
C 0.07 0.74 1.25
C 1.35 1.23 1.01
C 1.68 1.84 -0.20
C 3.08 2.33 -0.46
C 0.69 1.95 -1.17
C -0.60 1.47 -0.93
H 1.43 -0.88 -1.11
H 2.30 -2.24 -0.35
H 1.37 -2.48 -1.86
H -2.92 -2.07 -0.82
H -2.16 -3.13 0.39
H -3.41 -1.27 1.41
H -1.71 -1.24 1.85
H -2.90 0.45 -0.40
H -0.15 0.29 2.20
H 2.11 1.14 1.78
H 3.53 2.72 0.45
H 3.08 3.11 -1.22
H 3.71 1.51 -0.82
H 0.91 2.43 -2.11
H -1.36 1.57 -1.70

**CC(C)(c1n[nH]c(S(N)(=O)=O)n1)C(F)F, C6H10F2N4O2S**

Rotational constants (GHz): 1.209, 0.277, 0.269

25
CC(C)(c1n[nH]c(S(N)(=O)=O)n1)C(F)F
C 2.86 -0.33 -0.05
C 1.43 -0.85 0.07
C 1.18 -1.45 1.46
C 0.43 0.24 -0.18
N 0.76 1.49 -0.45
N -0.44 2.09 -0.59
C -1.42 1.19 -0.41
S -3.12 1.63 -0.54
N -3.81 1.18 0.86
O -3.70 0.84 -1.56
O -3.11 3.06 -0.57
N -0.92 0.01 -0.14
C 1.17 -1.93 -0.97
F 1.40 -1.46 -2.22
F 2.02 -2.98 -0.78
H 3.04 0.44 0.70
H 3.56 -1.15 0.10
H 3.03 0.11 -1.03
H 0.17 -1.84 1.54
H 1.32 -0.68 2.22
H 1.89 -2.25 1.65
H -0.53 3.07 -0.80
H -3.48 1.68 1.67
H -3.86 0.18 0.97
H 0.15 -2.31 -0.93

**O=C(Nc1nccs1)/C(=N/O)N1CCCCC1, C10H14N4O2S**

Rotational constants (GHz): 0.926, 0.221, 0.186

31
O=C(Nc1nccs1)/C(=N/O)N1CCCCC1
O 1.01 0.02 -1.11
C 0.94 -0.64 -0.09
N 1.94 -1.43 0.36
C 3.13 -1.65 -0.32
N 4.03 -2.45 0.17
C 5.11 -2.50 -0.68
C 5.02 -1.72 -1.79
S 3.51 -0.89 -1.82
C -0.29 -0.63 0.79
N -0.37 -1.67 1.56
O -1.46 -1.62 2.44
N -1.17 0.39 0.63
C -2.61 0.24 0.78
C -3.32 0.89 -0.41
C -2.90 2.34 -0.58
C -1.38 2.44 -0.71
C -0.71 1.77 0.48
H 1.78 -1.99 1.19
H 5.95 -3.12 -0.42
H 5.74 -1.60 -2.59
H -1.35 -2.44 2.93
H -2.85 -0.82 0.83
H -2.94 0.71 1.71
H -3.07 0.33 -1.31
H -4.40 0.82 -0.26
H -3.22 2.92 0.29
H -3.38 2.78 -1.45
H -1.06 3.49 -0.75
H -1.04 1.95 -1.62
H 0.37 1.78 0.37
H -0.96 2.31 1.40

**O=C(Nc1nccs1)/C(=N\O)N1CCCCC1, C10H14N4O2S**

Rotational constants (GHz): 0.947, 0.227, 0.211

31
O=C(Nc1nccs1)/C(=N\O)N1CCCCC1
O -1.26 1.89 -0.23
C -1.10 0.80 0.27
N -1.98 -0.22 0.11
C -3.19 -0.10 -0.56
N -4.02 -1.10 -0.61
C -5.13 -0.74 -1.33
C -5.13 0.52 -1.83
S -3.68 1.34 -1.38
C 0.15 0.44 1.06
N 0.15 -0.21 2.18
O -1.16 -0.49 2.63
N 1.32 0.95 0.57
C 1.57 0.89 -0.87
C 2.17 -0.46 -1.26
C 3.44 -0.74 -0.46
C 3.16 -0.62 1.04
C 2.53 0.73 1.35
H -1.89 -1.04 0.68
H -5.92 -1.46 -1.47
H -5.89 1.01 -2.42
H -0.99 -0.90 3.48
H 2.27 1.69 -1.11
H 0.65 1.09 -1.41
H 2.38 -0.47 -2.34
H 1.43 -1.25 -1.08
H 3.83 -1.73 -0.70
H 4.20 -0.02 -0.75
H 2.48 -1.41 1.36
H 4.09 -0.73 1.60
H 3.23 1.53 1.08
H 2.29 0.82 2.40

**CC(=O)/C=C/C=C/C(F)F, C7H8F2O**

Rotational constants (GHz): 4.497, 0.366, 0.361

18
CC(=O)/C=C/C=C/C(F)F
C -2.51 -1.83 0.84
C -1.80 -1.00 1.87
O -2.17 -0.99 3.04
C -0.65 -0.16 1.47
C -0.18 -0.09 0.21
C 0.96 0.74 -0.16
C 1.43 0.81 -1.41
C 2.59 1.66 -1.76
F 2.23 2.56 -2.72
F 3.58 0.91 -2.31
H -2.92 -1.20 0.05
H -1.81 -2.53 0.37
H -3.31 -2.38 1.32
H -0.20 0.40 2.27
H -0.64 -0.67 -0.58
H 1.43 1.32 0.63
H 0.98 0.24 -2.22
H 3.00 2.21 -0.92

**CC(=O)/C=C/C=C\C(F)F, C7H8F2O**

Rotational constants (GHz): 3.333, 0.450, 0.428

18
CC(=O)/C=C/C=C\C(F)F
C -0.35 1.08 3.43
C -0.48 0.19 2.23
O -1.04 -0.89 2.28
C 0.11 0.69 0.96
C 0.04 -0.03 -0.17
C 0.60 0.43 -1.43
C 0.56 -0.23 -2.60
C -0.07 -1.56 -2.81
F -1.02 -1.46 -3.79
F 0.87 -2.43 -3.27
H -0.81 0.61 4.29
H -0.82 2.04 3.23
H 0.71 1.27 3.63
H 0.60 1.66 0.97
H -0.46 -0.98 -0.11
H 1.09 1.40 -1.41
H 1.01 0.20 -3.48
H -0.54 -2.00 -1.94